Computed electron affinities of radicals (isolated molecules, 298.15 K, ±3 kJ/mol)

{"radical": "[C]#Cc1nc2ccc(OC(C)=O)cc2[nH]1", "anion": "[C-]#Cc1nc2ccc(OC(C)=O)cc2[nH]1", "electron_affinity_kj_per_mol": 355.1}
{"radical": "C#Cc1nc2ccc(OC([CH2])=O)cc2[nH]1", "anion": "C#Cc1nc2ccc(OC([CH2-])=O)cc2[nH]1", "electron_affinity_kj_per_mol": 226.3}
{"radical": "C#CC1=Nc2ccc(OC(C)=O)cc2[N]1", "anion": "C#Cc1nc2ccc(OC(C)=O)cc2[n-]1", "electron_affinity_kj_per_mol": 339.8}
{"radical": "CC([O])C(C)(C)C", "anion": "CC([O-])C(C)(C)C", "electron_affinity_kj_per_mol": 194.2}
{"radical": "[C]#Cc1cc(Br)ccc1C1CC1", "anion": "[C-]#Cc1cc(Br)ccc1C1CC1", "electron_affinity_kj_per_mol": 330.9}
{"radical": "[NH]C(=O)OCCc1cc(N)cnn1", "anion": "[NH-]C(=O)OCCc1cc(N)cnn1", "electron_affinity_kj_per_mol": 320.2}
{"radical": "[NH]c1cnnc(CCOC(N)=O)c1", "anion": "[NH-]c1cnnc(CCOC(N)=O)c1", "electron_affinity_kj_per_mol": 270.6}
{"radical": "CSCC(C)C[NH]", "anion": "CSCC(C)C[NH-]", "electron_affinity_kj_per_mol": 103.4}
{"radical": "[O]C(=O)CC1C(=O)NC1c1ccncc1", "anion": "O=C([O-])CC1C(=O)NC1c1ccncc1", "electron_affinity_kj_per_mol": 387.8}
{"radical": "O=C(O)[CH]C1C(=O)NC1c1ccncc1", "anion": "O=C(O)[CH-]C1C(=O)NC1c1ccncc1", "electron_affinity_kj_per_mol": 237.6}
{"radical": "O=C(O)C[C]1C(=O)NC1c1ccncc1", "anion": "O=C(O)C[C-]1C(=O)NC1c1ccncc1", "electron_affinity_kj_per_mol": 218.8}
{"radical": "O=C(O)CC1C(=O)[N]C1c1ccncc1", "anion": "O=C(O)CC1C(=O)[N-]C1c1ccncc1", "electron_affinity_kj_per_mol": 388.7}